Computed reaction enthalpies from bond strengths (gas phase, 298.15 K, bond dissociation enthalpies in kcal/mol, ±0.6 kcal/mol)

CC(C)c1cc(CN)cc(C2CC2)c1 + [H][H] -> CC(C)c1cccc(CN)c1 + C1CC1
Broken: C-C in CC(C)c1cc(CN)cc(C2CC2)c1 112.3, H-H in [H][H] 104.1
Formed: C-H in CC(C)c1cccc(CN)c1 112.3, C-H in C1CC1 108.7
ΔH = 216.4 - 221.0 = -4.6 kcal/mol

CCc1cc(C(C)=O)cc(C(C)(C)C)c1 + [H][H] -> CCc1cc(C=O)cc(C(C)(C)C)c1 + C
Broken: C-C in CCc1cc(C(C)=O)cc(C(C)(C)C)c1 84.6, H-H in [H][H] 104.1
Formed: C-H in CCc1cc(C=O)cc(C(C)(C)C)c1 90.8, C-H in C 104.7
ΔH = 188.7 - 195.5 = -6.8 kcal/mol

CCc1cc(C(C)=O)cc(N(C)C)c1 + F -> CC(=O)F + CCc1cccc(N(C)C)c1
Broken: C-C in CCc1cc(C(C)=O)cc(N(C)C)c1 98.2, F-H in F 136.3
Formed: C-F in CC(=O)F 121.7, C-H in CCc1cccc(N(C)C)c1 112.0
ΔH = 234.5 - 233.7 = 0.8 kcal/mol